## Conformers of NCc1ncccc1C(=O)Cc1c(B(O)O)ccnc1C(=O)O, calculated (gas phase, atoms numbered as in the SMILES, hydrogens last, ±0.4 kJ/mol)

| conformer | shape | energy above the lowest (kJ/mol) |
| --- | --- | --- |
| 1 | H24-N1-C2-C3 -80°; N1-C2-C3-N4 -94°; C7-C8-C9-O10 146°; C8-C9-C11-C12 -148°; C9-C11-C12-C13 -98°; hydrogen bond N1-H···O10 2.27 Å; hydrogen bond O16-H···O10 1.93 Å; hydrogen bond O23-H···N19 1.93 Å | 0.00 |
| 2 | H24-N1-C2-C3 69°; N1-C2-C3-N4 32°; C7-C8-C9-O10 -35°; C8-C9-C11-C12 -136°; C9-C11-C12-C13 -95°; hydrogen bond O16-H···O10 1.81 Å | 7.32 |
| 3 | H24-N1-C2-C3 168°; N1-C2-C3-N4 85°; C7-C8-C9-O10 43°; C8-C9-C11-C12 -172°; C9-C11-C12-C13 -59°; hydrogen bond O23-H···N19 1.85 Å | 8.04 |
| 4 | H24-N1-C2-C3 161°; N1-C2-C3-N4 -97°; C7-C8-C9-O10 155°; C8-C9-C11-C12 -175°; C9-C11-C12-C13 55°; hydrogen bond N1-H···O10 2.23 Å | 23.62 |
| 5 | H24-N1-C2-C3 75°; N1-C2-C3-N4 115°; C7-C8-C9-O10 143°; C8-C9-C11-C12 -92°; C9-C11-C12-C13 -78° | 31.40 |